**Computed deprotonation enthalpies (gas phase, 298.15 K, machine-learned potential, ±2 kJ/mol)**

**C=Cc1cccnc1S**

ion formed: atom | deprotonation enthalpy (kJ/mol)
C=Cc1cccnc1[S-]: S | 1413

**C=CC(OC(=O)Cc1ccncc1)[N+](=O)[O-]**

C=CC(OC(=O)[CH-]c1ccncc1)[N+](=O)[O-]: C | 1385
C=C[C-](OC(=O)Cc1ccncc1)[N+](=O)[O-]: C | 1393

**O=C(O)CC#CCC(=O)O**

O=C([O-])CC#CCC(=O)O: O | 1350
O=C(O)[CH-]C#CCC(=O)O: C | 1412

**CN(C)COC(=O)C(O)C(N)=O**

CN(C)COC(=O)[C-](O)C(N)=O: C | 1454
CN(C)COC(=O)C(O)C([NH-])=O: N | 1454
CN(C)COC(=O)C([O-])C(N)=O: O | 1481

**C=CS(=O)(=O)CCc1ccc(C#N)cc1**

C=CS(=O)(=O)[CH-]Cc1ccc(C#N)cc1: C | 1482